# Bond lengths and angles of C#C/C=C\C=C/c1ccccc1, calculated (gas phase, atoms numbered as in the SMILES, hydrogens last)

| bond | length (Å) |
| --- | --- |
| C1#C2 | 1.209 |
| C2-C3 | 1.423 |
| C3=C4 | 1.350 |
| C4-C5 | 1.447 |
| C5=C6 | 1.348 |
| C6-C7 | 1.470 |
| C7:C8 | 1.399 |
| C8:C9 | 1.390 |
| C9:C10 | 1.390 |
| C10:C11 | 1.391 |
| C11:C12 | 1.388 |
| C12:C7 | 1.399 |
| C1-H13 | 1.061 |
| C3-H14 | 1.081 |
| C4-H15 | 1.081 |
| C5-H16 | 1.083 |
| C6-H17 | 1.084 |
| C8-H18 | 1.081 |
| C9-H19 | 1.081 |
| C10-H20 | 1.081 |
| C11-H21 | 1.081 |
| C12-H22 | 1.082 |

| angle | value (degrees) |
| --- | --- |
| C1-C2-C3 | 178.8 |
| C2-C3-C4 | 124.0 |
| C3-C4-C5 | 123.9 |
| C4-C5-C6 | 126.0 |
| C5-C6-C7 | 127.3 |
| C6-C7-C8 | 122.5 |
| C6-C7-C12 | 119.1 |
| C8-C7-C12 | 118.4 |
| C7-C8-C9 | 120.7 |
| C8-C9-C10 | 120.3 |
| C9-C10-C11 | 119.6 |
| C10-C11-C12 | 120.1 |
| C11-C12-C7 | 120.9 |